## Acidities (computed, gas phase, 298.15 K, ±2 kJ/mol)

### C=CCOC(=O)C(N)S

ion formed: atom | deprotonation enthalpy (kJ/mol)
- C=CCOC(=O)C(N)[S-]: S | 1431.4
- C=CCOC(=O)[C-](N)S: C | 1510.8

### COC(=O)C=NC(=O)Cc1ccc(F)cc1

- COC(=O)C=NC(=O)[CH-]c1ccc(F)cc1: C | 1405.5

### O=C(NCc1ccccc1)OCO

- O=C([N-]Cc1ccccc1)OCO: N | 1464.6